Calculated effects of one substituent (gas phase, 298.15 K, ±2 kJ/mol):

Bond dissociation enthalpy

substituent: molecule | product | bond dissociation enthalpy (kJ/mol)
- methylsulfonyl: CC(C)(C=O)CS(C)(=O)=O | [CH3] + C[C](C=O)CS(C)(=O)=O | 309
- carbamoyl: CC(C)(C=O)CC(N)=O | [CH3] + C[C](C=O)CC(N)=O | 316
- acetyl: CC(=O)CC(C)(C)C=O | C[C](C=O)CC(C)=O + [CH3] | 318
- trifluoromethyl: CC(C)(C=O)CC(F)(F)F | [CH3] + C[C](C=O)CC(F)(F)F | 320
- methoxycarbonyl: COC(=O)CC(C)(C)C=O | COC(=O)C[C](C)C=O + [CH3] | 325
- chloro: CC(C)(C=O)CCl | [CH3] + C[C](C=O)CCl | 327
- nitro: CC(C)(C=O)C[N+](=O)[O-] | [CH3] + C[C](C=O)C[N+](=O)[O-] | 329
- fluoro: CC(C)(C=O)CF | [CH3] + C[C](C=O)CF | 332

- isopropyl: CC(C)CCc1cccc([N+](=O)[O-])c1 | CC(C)CCc1[c]ccc([N+](=O)[O-])c1 + [H] | 473
- vinyl: C=CCCc1cccc([N+](=O)[O-])c1 | C=CCCc1[c]ccc([N+](=O)[O-])c1 + [H] | 473
- ethyl: CCCCc1cccc([N+](=O)[O-])c1 | CCCCc1[c]ccc([N+](=O)[O-])c1 + [H] | 473
- acetoxy: CC(=O)OCCc1cccc([N+](=O)[O-])c1 | CC(=O)OCCc1[c]ccc([N+](=O)[O-])c1 + [H] | 473
- hydroxy: O=[N+]([O-])c1cccc(CCO)c1 | O=[N+]([O-])c1cc[c]c(CCO)c1 + [H] | 475
- formyl: O=CCCc1cccc([N+](=O)[O-])c1 | O=CCCc1[c]ccc([N+](=O)[O-])c1 + [H] | 475
- methylthio: CSCCc1cccc([N+](=O)[O-])c1 | CSCCc1[c]ccc([N+](=O)[O-])c1 + [H] | 475
- acetyl: CC(=O)CCc1cccc([N+](=O)[O-])c1 | CC(=O)CCc1[c]ccc([N+](=O)[O-])c1 + [H] | 475

Deprotonation enthalpy

substituent: molecule | product | deprotonation enthalpy (kJ/mol)
- nitro: NC(Cc1ccccc1)C[N+](=O)[O-] | NC([CH-][N+](=O)[O-])Cc1ccccc1 | 1456
- formyl: NC(CC=O)Cc1ccccc1 | NC([CH-]C=O)Cc1ccccc1 | 1493
- acetyl: CC(=O)CC(N)Cc1ccccc1 | CC(=O)[CH-]C(N)Cc1ccccc1 | 1510
- methylsulfonyl: CS(=O)(=O)CC(N)Cc1ccccc1 | CS(=O)(=O)[CH-]C(N)Cc1ccccc1 | 1519
- carboxy: NC(CC(=O)O)Cc1ccccc1 | NC([CH-]C(=O)O)Cc1ccccc1 | 1523
- methoxycarbonyl: COC(=O)CC(N)Cc1ccccc1 | COC(=O)[CH-]C(N)Cc1ccccc1 | 1534
- cyano: N#CCC(N)Cc1ccccc1 | N#C[CH-]C(N)Cc1ccccc1 | 1535
- carbamoyl: NC(=O)CC(N)Cc1ccccc1 | NC(=O)[CH-]C(N)Cc1ccccc1 | 1540